**Enthalpies of isomers, computed (gas phase, 298.15 K)**

**C9H12FNSi (±0.01 eV)**

isomer: enthalpy above the lowest of these (eV)
C/N=C(\[SiH3])Cc1ccc(F)cc1: 0.000
C/N=C(/[SiH3])Cc1ccc(F)cc1: 0.104

**C7H3N5O2 (±0.01 eV)**

C#Cc1nnnc2onc(/C=N/O)c12: 0.000
C#Cc1nnnc2onc(/C=N\O)c12: 0.074

**C8H10F2 (±0.009 eV)**

C=C(/C=C/C(F)F)C1CC1: 0.000
C=C(/C=C\C(F)F)C1CC1: 0.147

**C20H37N3O (±0.015 eV)**

CC(=O)N[C@]12CCCC[C@H]1CC[C@H](CN[C@@H]1NC[C@@H]1C(C)(C)C)C2: 0.000
CC(=O)N[C@]12CCCC[C@H]1CC[C@@H](CN[C@H]1NC[C@@H]1C(C)(C)C)C2: 0.044
CC(=O)N[C@]12CCCC[C@H]1CC[C@@H](CN[C@@H]1NC[C@H]1C(C)(C)C)C2: 0.145
CC(=O)N[C@]12CCCC[C@H]1CC[C@@H](CN[C@H]1NC[C@H]1C(C)(C)C)C2: 0.357

**C12H22N2O3 (±0.012 eV)**

CC(C)[C@H]1CCC[C@](CC[N+](=O)[O-])(C(N)=O)C1: 0.000
CC(C)[C@H]1CCC[C@@](CC[N+](=O)[O-])(C(N)=O)C1: 0.097

**C14H26 (±0.03 eV)**

CC(C)(C)[C@@H]1CC[C@@H](C2CCC2)CC1: 0.000
C1CCC[C@@H]2CCCCCC[C@@H]2CC1: 0.102

**C11H19NO3S (±0.011 eV)**

CCN1CS[C@H]2CC[C@@H](C(=O)O)OCC[C@@H]21: 0.000
CCN1CS[C@H]2CC[C@H](C(=O)O)OCC[C@@H]21: 0.000
CCN1CS[C@H]2CC[C@H](C(=O)O)OCC[C@H]21: 0.073
CCN1CS[C@H]2CC[C@@H](C(=O)O)OCC[C@H]21: 0.130

**C10H12F3NO2S (±0.012 eV)**

C[S@](=O)[C@@](N)(O)Cc1ccc(C(F)(F)F)cc1: 0.000
C[S@](=O)[C@](N)(O)Cc1ccc(C(F)(F)F)cc1: 0.032